Computed electron affinities of radicals (gas phase, 298.15 K, ±0.6 kcal/mol)

radical: anion; electron affinity (kcal/mol)
COC(=O)[C](C)CC1CC1: COC(=O)[C-](C)CC1CC1; 32.9
CS(=O)(=O)c1cccc(NC(=O)[CH]F)c1: CS(=O)(=O)c1cccc(NC(=O)[CH-]F)c1; 50.4
[CH2]S(=O)(=O)c1cccc(NC(=O)CF)c1: [CH2-]S(=O)(=O)c1cccc(NC(=O)CF)c1; 54.8
CS(=O)(=O)c1cccc([N]C(=O)CF)c1: CS(=O)(=O)c1cccc([N-]C(=O)CF)c1; 79.9
[O]P(=O)(O)OCC(F)(F)F: O=P([O-])(O)OCC(F)(F)F; 108.9